Reaction thermochemistry (calculated, gas phase, 298.15 K, from a machine-learned potential, ±0.8 kcal/mol)

reaction	type	ΔH (kcal/mol)
C=Cc1ccc(OC)cc1 + CC=N → COc1ccc(C=CC=N)cc1 + methane (C)	reverse of the exchange of groups with methane	-9.1
COc1ccc(C=CCN)cc1 → COc1ccc(C=CC=N)cc1 + hydrogen ([H][H])	reverse of the hydrogenation of the C=N bond	17.9
COc1ccc(C(Br)CC=N)cc1 → COc1ccc(C=CC=N)cc1 + hydrogen bromide (Br)	reverse of the addition of hydrogen bromide to the C=C bond	9.6
COc1ccc(CC(Cl)C=N)cc1 → COc1ccc(C=CC=N)cc1 + hydrogen chloride (Cl)	reverse of the addition of hydrogen chloride to the C=C bond	7.1
C=CC=N + COc1ccc(C)cc1 → COc1ccc(C=CC=N)cc1 + methane (C)	reverse of the exchange of groups with methane	-8.9
COc1ccc(C=CC=N)c([N+](=O)[O-])c1 + water (O) → COc1ccc(C=CC=N)cc1 + nitric acid (O[N+](=O)[O-])	reverse of the nitration of the aromatic ring with nitric acid	26.2
N=CC=Cc1ccc(OCCl)cc1 + hydrogen chloride (Cl) → COc1ccc(C=CC=N)cc1 + chlorine (ClCl)	reverse of the chlorination of a saturated carbon	28.9
COc1ccc(CC(Br)C=N)cc1 → COc1ccc(C=CC=N)cc1 + hydrogen bromide (Br)	reverse of the addition of hydrogen bromide to the C=C bond	9.5
COc1ccc(C(Cl)CC=NS(C)(=O)=O)cc1 → COc1ccc(C=CC=NS(C)(=O)=O)cc1 + hydrogen chloride (Cl)	reverse of the addition of hydrogen chloride to the C=C bond	6.4
COc1ccc(CC(O)C=NS(C)(=O)=O)cc1 → COc1ccc(C=CC=NS(C)(=O)=O)cc1 + water (O)	reverse of the addition of water to the C=C bond	4.8
COc1ccc(C=CC=NS(C)(=O)=O)c(Cl)c1 + hydrogen chloride (Cl) → COc1ccc(C=CC=NS(C)(=O)=O)cc1 + chlorine (ClCl)	reverse of the chlorination of the aromatic ring	28.2
COc1ccc(C=CC=NS(C)(=O)=O)c([N+](=O)[O-])c1 + water (O) → COc1ccc(C=CC=NS(C)(=O)=O)cc1 + nitric acid (O[N+](=O)[O-])	reverse of the nitration of the aromatic ring with nitric acid	25.2
COc1ccc(C2CC=CCC2C=NS(C)(=O)=O)cc1 → COc1ccc(C=CC=NS(C)(=O)=O)cc1 + 1,3-butadiene (C=CC=C)	reverse of the Diels-Alder reaction with 1,3-butadiene	33.7
COc1ccc(C=CCNS(C)(=O)=O)cc1 → COc1ccc(C=CC=NS(C)(=O)=O)cc1 + hydrogen ([H][H])	reverse of the hydrogenation of the C=N bond	18.5
COc1ccc(C(Br)CC=NS(C)(=O)=O)cc1 → COc1ccc(C=CC=NS(C)(=O)=O)cc1 + hydrogen bromide (Br)	reverse of the addition of hydrogen bromide to the C=C bond	8.8
COc1ccc(C(Br)C(Br)C=NS(C)(=O)=O)cc1 → COc1ccc(C=CC=NS(C)(=O)=O)cc1 + bromine (BrBr)	reverse of the addition of bromine to the C=C bond	18.3
COc1ccc(N=CC=CCC=O)cc1 + hydrogen ([H][H]) → COc1ccc(N=CC=CCCO)cc1	reverse of the loss of hydrogen from the alcohol	-18.2
COc1ccc(N=CC(Cl)CCCO)cc1 → COc1ccc(N=CC=CCCO)cc1 + hydrogen chloride (Cl)	reverse of the addition of hydrogen chloride to the C=C bond	10.9
OCCC=CC=Nc1ccc(OCCl)cc1 + hydrogen chloride (Cl) → COc1ccc(N=CC=CCCO)cc1 + chlorine (ClCl)	reverse of the chlorination of a saturated carbon	28.8
COc1ccc(N=CCC(Br)CCO)cc1 → COc1ccc(N=CC=CCCO)cc1 + hydrogen bromide (Br)	reverse of the addition of hydrogen bromide to the C=C bond	14.6
COc1ccc(N=CC=CCCO)cc1[N+](=O)[O-] + water (O) → COc1ccc(N=CC=CCCO)cc1 + nitric acid (O[N+](=O)[O-])	reverse of the nitration of the aromatic ring with nitric acid	24.0
COc1ccc(N=CCCCCO)cc1 → COc1ccc(N=CC=CCCO)cc1 + hydrogen ([H][H])	reverse of the hydrogenation of the C=C bond	25.3
C=CCCO + CC=Nc1ccc(OC)cc1 → COc1ccc(N=CC=CCCO)cc1 + methane (C)	reverse of the exchange of groups with methane	-8.1
COc1ccc(N=CCC(O)CCO)cc1 → COc1ccc(N=CC=CCCO)cc1 + water (O)	reverse of the addition of water to the C=C bond	7.5